**Computed bond strengths (gas phase, 298.15 K, some bonds left out, ±0.02 eV)**

O=C1CCC1B(O)O:

bond  radicals formed                         bond dissociation enthalpy (eV)
C-B   O=C1[CH]CC1 + O[B]O                     4.340
B-O   O=C1CCC1[B]O + hydroxyl radical ([OH])  6.501
C-H   O=C1[CH]CC1B(O)O + hydrogen atom ([H])  4.081
C-H   O=C1C[CH]C1B(O)O + hydrogen atom ([H])  4.389
C-H   O=C1CC[C]1B(O)O + hydrogen atom ([H])   3.895
O-H   [O]B(O)C1CCC1=O + hydrogen atom ([H])   5.003

NNc1[nH]cnc1O:

bond  radicals formed                           bond dissociation enthalpy (eV)
N-N   amino radical ([NH2]) + [NH]c1[nH]cnc1O   1.719
C-N   [NH]N + Oc1[c][nH]cn1                     3.804
C-O   NNc1[c]nc[nH]1 + hydroxyl radical ([OH])  5.085
N-H   [NH]Nc1[nH]cnc1O + hydrogen atom ([H])    3.440
N-H   N[N]c1[nH]cnc1O + hydrogen atom ([H])     3.002
N-H   NNC1=C(O)N=C[N]1 + hydrogen atom ([H])    3.136
C-H   NNc1[nH][c]nc1O + hydrogen atom ([H])     5.058
O-H   NNc1[nH]cnc1[O] + hydrogen atom ([H])     3.185

O=S(=O)(O)OC[SiH3]:

bond  radicals formed                              bond dissociation enthalpy (eV)
O-S   O=[S](=O)OC[SiH3] + hydroxyl radical ([OH])  4.036
O-S   O=[S](=O)O + [O]C[SiH3]                      3.355
C-O   [O]S(=O)(=O)O + [CH2][SiH3]                  3.619
C-Si  [CH2]OS(=O)(=O)O + [SiH3]                    3.640
O-H   [O]S(=O)(=O)OC[SiH3] + hydrogen atom ([H])   4.722
C-H   O=S(=O)(O)O[CH][SiH3] + hydrogen atom ([H])  4.155
Si-H  O=S(=O)(O)OC[SiH2] + hydrogen atom ([H])     4.026

C=CS(=O)(=O)CCCC:

bond  radicals formed                               bond dissociation enthalpy (eV)
C-S   vinyl radical ([CH]=C) + CCCC[S](=O)=O        3.459
C-S   C=C[S](=O)=O + [CH2]CCC                       3.139
C-C   [CH2]S(=O)(=O)C=C + [CH2]CC                   4.021
C-C   [CH2]CS(=O)(=O)C=C + ethyl radical ([CH2]C)   3.837
C-C   [CH2]CCS(=O)(=O)C=C + methyl radical ([CH3])  3.900
C-H   [CH]=CS(=O)(=O)CCCC + hydrogen atom ([H])     4.812
C-H   C=[C]S(=O)(=O)CCCC + hydrogen atom ([H])      4.820
C-H   C=CS(=O)(=O)[CH]CCC + hydrogen atom ([H])     4.330
C-H   C=CS(=O)(=O)C[CH]CC + hydrogen atom ([H])     4.243
C-H   C=CS(=O)(=O)CC[CH]C + hydrogen atom ([H])     4.293
C-H   [CH2]CCCS(=O)(=O)C=C + hydrogen atom ([H])    4.404

CN(C)C(N)CCl:

bond  radicals formed                         bond dissociation enthalpy (eV)
C-N   methyl radical ([CH3]) + C[N]C(N)CCl    3.414
C-N   C[N]C + N[CH]CCl                        3.103
C-N   CN(C)[CH]CCl + amino radical ([NH2])    3.384
C-C   CN(C)[CH]N + [CH2]Cl                    3.521
C-Cl  [CH2]C(N)N(C)C + chlorine atom ([Cl])   3.678
C-H   [CH2]N(C)C(N)CCl + hydrogen atom ([H])  4.010
N-H   CN(C)C([NH])CCl + hydrogen atom ([H])   4.390
C-H   CN(C)C(N)[CH]Cl + hydrogen atom ([H])   4.249

OCCn1cccc1:

bond  radicals formed                          bond dissociation enthalpy (eV)
C-O   hydroxyl radical ([OH]) + [CH2]Cn1cccc1  4.176
C-C   [CH2]O + [CH2]n1cccc1                    3.526
C-N   [CH2]CO + C1=C[N]C=C1                    3.552
O-H   [O]CCn1cccc1 + hydrogen atom ([H])       4.633
C-H   O[CH]Cn1cccc1 + hydrogen atom ([H])      4.143
C-H   OC[CH]n1cccc1 + hydrogen atom ([H])      4.108
C-H   OCCn1[c]ccc1 + hydrogen atom ([H])       5.191
C-H   OCCn1c[c]cc1 + hydrogen atom ([H])       5.171

C=CC(C)CCSC:

bond  radicals formed                        bond dissociation enthalpy (eV)
C-C   vinyl radical ([CH]=C) + C[CH]CCSC     4.308
C-C   C=C[CH]CCSC + methyl radical ([CH3])   3.269
C-C   C=C[CH]C + [CH2]CSC                    3.161
C-C   [CH2]C(C)C=C + [CH2]SC                 3.566
C-S   [CH2]CC(C)C=C + C[S]                   3.157
C-S   C=CC(C)CC[S] + methyl radical ([CH3])  3.155
C-H   [CH]=CC(C)CCSC + hydrogen atom ([H])   4.818
C-H   C=[C]C(C)CCSC + hydrogen atom ([H])    4.675
C-H   C=C[C](C)CCSC + hydrogen atom ([H])    3.607
C-H   [CH2]C(C=C)CCSC + hydrogen atom ([H])  4.412
C-H   C=CC(C)[CH]CSC + hydrogen atom ([H])   4.257
C-H   C=CC(C)C[CH]SC + hydrogen atom ([H])   4.012
C-H   [CH2]SCCC(C)C=C + hydrogen atom ([H])  4.024

CCC(N)C(=O)OCN:

bond  radicals formed                             bond dissociation enthalpy (eV)
C-C   methyl radical ([CH3]) + [CH2]C(N)C(=O)OCN  3.981
C-C   ethyl radical ([CH2]C) + N[CH]C(=O)OCN      3.039
C-N   CC[CH]C(=O)OCN + amino radical ([NH2])      3.557
C-C   CC[CH]N + NCO[C]=O                          3.773
C-O   CCC(N)[C]=O + NC[O]                         4.340
C-N   [CH2]OC(=O)C(N)CC + amino radical ([NH2])   3.991
C-H   [CH2]CC(N)C(=O)OCN + hydrogen atom ([H])    4.472
C-H   C[CH]C(N)C(=O)OCN + hydrogen atom ([H])     4.332
C-H   CC[C](N)C(=O)OCN + hydrogen atom ([H])      3.510
N-H   CCC([NH])C(=O)OCN + hydrogen atom ([H])     4.450
C-H   CCC(N)C(=O)O[CH]N + hydrogen atom ([H])     4.249
N-H   CCC(N)C(=O)OC[NH] + hydrogen atom ([H])     4.559